Computed reaction enthalpies from bond strengths (gas phase, 298.15 K, bond dissociation enthalpies in kcal/mol, from a machine-learned potential, ±0.5 kcal/mol)

CC#CCSSCCCl + Cl (hydrogen chloride) → CC#CCSSCC(Cl)Cl + [H][H] (hydrogen): ΔH 17.4 kcal/mol
  broken: C-H in CC#CCSSCCCl 97.6, Cl-H in Cl (hydrogen chloride) 103.0
  formed: C-Cl in CC#CCSSCC(Cl)Cl 79.1, H-H in [H][H] (hydrogen) 104.1

O=COCCBr + [H][H] (hydrogen) → CBr (bromomethane) + COC=O (methyl formate): ΔH -7.4 kcal/mol
  broken: C-C in O=COCCBr 88.8, H-H in [H][H] (hydrogen) 104.1
  formed: C-H in CBr (bromomethane) 100.6, C-H in COC=O (methyl formate) 99.7